## Enthalpies of isomers (computed, isolated molecules, 298.15 K, machine-learned potential, ±0.5 kcal/mol)

### C18H33NO3S

isomer	enthalpy above the lowest of these (kcal/mol)
CC[C@H](O)[C@]12[C@H](CS[C@@H](C)[C@H]1C(C)=O)C[C@H](CO)C[C@@H]2N(C)C	6.3
CC[C@H](O)[C@]12[C@@H](CS[C@H](C)[C@@H]1C(C)=O)C[C@@H](CO)C[C@H]2N(C)C	0.0
CC[C@H](O)[C@]12[C@H](CS[C@H](C)[C@@H]1C(C)=O)C[C@H](CO)C[C@H]2N(C)C	1.1
CC[C@H](O)[C@]12[C@H](CS[C@@H](C)[C@H]1C(C)=O)C[C@H](CO)C[C@H]2N(C)C	8.6

### C9H12OS

isomer	enthalpy above the lowest of these (kcal/mol)
CSc1ccccc1CCO	0.0
C=CC[C@H](CO)c1cccs1	16.7
CSCCOc1ccccc1	7.1
C=CCCC(=S)OCC#CC	58.6
Cc1ccc(COCS)cc1	5.1
CCc1c(S)cccc1OC	3.1
C#C[C@H]1C[C@H](SC)CCC1=O	35.1
COC[C@H](S)c1ccccc1	8.3
OCCC/C=C/c1cccs1	13.9
COCc1ccc(SC)cc1	10.6
COCc1cccc(SC)c1	10.2
C#CCCC(=S)OCCC=C	59.6

### C8H16O3

isomer	enthalpy above the lowest of these (kcal/mol)
C=C(C)CC(CO)(OC)OC	0.0
C=CCC(COC)(OC)OC	12.8
CCCC(OC)(OC)[C@H]1CO1	14.0